**Electron affinities of radicals (computed, gas phase, 298.15 K, ±0.03 eV)**

radical: anion; electron affinity (eV)
Cc1ccc2ccc([NH])cc2n1: Cc1ccc2ccc([NH-])cc2n1; 2.036
CCC[N]C(=O)NCC1CC1: CCC[N-]C(=O)NCC1CC1; 2.397
CCCNC(=O)[N]CC1CC1: CCCNC(=O)[N-]CC1CC1; 2.424
CSc1cccc(N[C](C=O)C(N)=O)c1C: CSc1cccc(N[C-](C=O)C(N)=O)c1C; 2.431
CSc1cccc([N]C(C=O)C(N)=O)c1C: CSc1cccc([N-]C(C=O)C(N)=O)c1C; 2.560
CSc1cccc(NC(C=O)C([NH])=O)c1C: CSc1cccc(NC(C=O)C([NH-])=O)c1C; 3.688